Calculated conformers (isolated molecules, atoms numbered as in the SMILES, hydrogens last, from a machine-learned potential, ±0.4 kJ/mol)

**FC(F)(F)CNc1cccc(-c2ccccc2)c1**

conformer: shape | relative energy (kJ/mol)
1: F1-C2-C5-N6 177°; C2-C5-N6-C7 79°; C5-N6-C7-C8 -168°; C10-C11-C12-C13 -41° | 0.00
2: F1-C2-C5-N6 62°; C2-C5-N6-C7 -78°; C5-N6-C7-C8 -21°; C10-C11-C12-C13 -40° | 1.05
3: F1-C2-C5-N6 -58°; C2-C5-N6-C7 -78°; C5-N6-C7-C8 -22°; C10-C11-C12-C13 -141° | 1.08
4: F1-C2-C5-N6 60°; C2-C5-N6-C7 -107°; C5-N6-C7-C8 28°; C10-C11-C12-C13 39° | 1.46
5: F1-C2-C5-N6 -65°; C2-C5-N6-C7 180°; C5-N6-C7-C8 -17°; C10-C11-C12-C13 -140° | 1.74

**CCc1cc(F)c2c(c1)[C@H](C=O)CC[C@H](N(C)C)C2**

1: C1-C2-C3-C4 -82°; C8-C10-C11-O12 -150°; C14-C15-N16-C17 161° | 0.00
2: C1-C2-C3-C4 -90°; C8-C10-C11-O12 -150°; C14-C15-N16-C17 -56° | 3.09
3: C1-C2-C3-C4 -159°; C8-C10-C11-O12 -151°; C14-C15-N16-C17 162° | 3.42
4: C1-C2-C3-C4 91°; C8-C10-C11-O12 -1°; C14-C15-N16-C17 161° | 3.43
5: C1-C2-C3-C4 -91°; C8-C10-C11-O12 -152°; C14-C15-N16-C17 39° | 5.70